**Computed isomers of C12H12F3N5OS2 (isolated molecules, 298.15 K, machine-learned potential, ±0.3 kcal/mol)**

isomer	relative enthalpy (kcal/mol)
CN(C)[C@H]1Sc2ncc3nsnc3c2C[C@@H]1C(=O)NC(F)(F)F	0.0
CN(C)[C@H]1Sc2ncc3nsnc3c2C[C@H]1C(=O)NC(F)(F)F	1.3